Calculated conformers (gas phase, atoms numbered as in the SMILES, hydrogens last, machine-learned potential, ±0.004 eV):

**NS(=O)(=O)CC[C@H]1CCCOCC1**

conformer	shape	energy above the lowest (eV)
1	H14-N1-S2-O3 -132°; N1-S2-C5-C6 -170°; S2-C5-C6-C7 -63°; C5-C6-C7-C8 180°	0.000
2	H14-N1-S2-O3 -129°; N1-S2-C5-C6 -180°; S2-C5-C6-C7 -173°; C5-C6-C7-C8 175°	0.016
3	H14-N1-S2-O3 124°; N1-S2-C5-C6 -170°; S2-C5-C6-C7 -60°; C5-C6-C7-C8 -179°	0.035
4	H14-N1-S2-O3 4°; N1-S2-C5-C6 -65°; S2-C5-C6-C7 178°; C5-C6-C7-C8 -62°	0.050
5	H14-N1-S2-O3 -127°; N1-S2-C5-C6 -80°; S2-C5-C6-C7 64°; C5-C6-C7-C8 61°	0.051

**CN(C)c1c(C=O)cccc1Sc1cc(CN)cnn1**

conformer	shape	energy above the lowest (eV)
1	C1-N2-C4-C5 54°; C4-C5-C6-O7 -166°; C10-C11-S12-C13 -117°; C11-S12-C13-C14 23°; C14-C15-C16-N17 -44°	0.000
2	C1-N2-C4-C5 -101°; C4-C5-C6-O7 176°; C10-C11-S12-C13 -86°; C11-S12-C13-C14 175°; C14-C15-C16-N17 -19°	0.032
3	C1-N2-C4-C5 -121°; C4-C5-C6-O7 -176°; C10-C11-S12-C13 87°; C11-S12-C13-C14 -175°; C14-C15-C16-N17 -17°	0.033
4	C1-N2-C4-C5 112°; C4-C5-C6-O7 -179°; C10-C11-S12-C13 -83°; C11-S12-C13-C14 -6°; C14-C15-C16-N17 15°	0.036
5	C1-N2-C4-C5 97°; C4-C5-C6-O7 -174°; C10-C11-S12-C13 86°; C11-S12-C13-C14 -176°; C14-C15-C16-N17 101°	0.070

**COc1cccc(C(=O)CC2CC2)c1**

conformer	shape	energy above the lowest (eV)
1	C1-O2-C3-C4 180°; C6-C7-C8-O9 179°; C7-C8-C10-C11 -175°; C8-C10-C11-C12 161°	0.000
2	C1-O2-C3-C4 -179°; C6-C7-C8-O9 177°; C7-C8-C10-C11 -76°; C8-C10-C11-C12 -76°	0.002
3	C1-O2-C3-C4 0°; C6-C7-C8-O9 2°; C7-C8-C10-C11 176°; C8-C10-C11-C12 -88°	0.036
4	C1-O2-C3-C4 1°; C6-C7-C8-O9 -4°; C7-C8-C10-C11 -75°; C8-C10-C11-C12 -146°	0.039

**CN(C)[C@H]1COC(=O)[C@H]1O**

conformer	shape	energy above the lowest (eV)
1	C1-N2-C4-C5 177°; C7-C9-O10-H21 131°; hydrogen bond O10-H···N2 2.07 Å	0.000
2	C1-N2-C4-C5 -63°; C7-C9-O10-H21 -26°	0.002
3	C1-N2-C4-C5 -44°; C7-C9-O10-H21 103°; hydrogen bond O10-H···N2 2.08 Å	0.022
4	C1-N2-C4-C5 -55°; C7-C9-O10-H21 -27°	0.065

**CN(C)[C@H]1COC(=O)[C@@H]1O**

conformer	shape	energy above the lowest (eV)
1	C1-N2-C4-C5 63°; C7-C9-O10-H21 24°; hydrogen bond O10-H···O8 2.27 Å	0.000
2	C1-N2-C4-C5 -74°; C7-C9-O10-H21 27°	0.075
3	C1-N2-C4-C5 -63°; C7-C9-O10-H21 55°	0.153
4	C1-N2-C4-C5 -53°; C7-C9-O10-H21 56°	0.166
5	C1-N2-C4-C5 -61°; C7-C9-O10-H21 27°	0.170

**CO[C@](O)(F)CC[P@](CC(=O)O)c1cccc(F)c1**

conformer	shape	energy above the lowest (eV)
1	C1-O2-C3-O4 49°; O2-C3-O4-H23 166°; O2-C3-C6-C7 -61°; C3-C6-C7-P8 -71°; C6-C7-P8-C9 -64°; hydrogen bond O4-H···O11 1.87 Å	0.000
2	C1-O2-C3-O4 52°; O2-C3-O4-H23 -166°; O2-C3-C6-C7 -61°; C3-C6-C7-P8 -176°; C6-C7-P8-C9 170°	0.050
3	C1-O2-C3-O4 50°; O2-C3-O4-H23 -87°; O2-C3-C6-C7 -66°; C3-C6-C7-P8 -178°; C6-C7-P8-C9 171°	0.073
4	C1-O2-C3-O4 52°; O2-C3-O4-H23 -87°; O2-C3-C6-C7 55°; C3-C6-C7-P8 -175°; C6-C7-P8-C9 -71°	0.075
5	C1-O2-C3-O4 61°; O2-C3-O4-H23 53°; O2-C3-C6-C7 -64°; C3-C6-C7-P8 176°; C6-C7-P8-C9 175°	0.116